Calculated positions (bohr), relaxed positions (bohr), forces (hartree/bohr, ±0.00018) and work on the way back, half of force times distance (hartree), distorted molecules. Atoms in the order of the SMILES, hydrogens last

**O=C(CCCl)NO**

atom x y z x0 y0 z0 Fx Fy Fz work
O1 1.098 -1.273 -2.850 1.037 -1.257 -2.947 0.0063 0.0096 -0.0692 0.0032
C2 1.211 -0.784 -0.667 1.048 -0.849 -0.675 -0.0322 -0.0069 0.0577 0.0026
C3 0.722 1.816 0.524 0.706 1.738 0.456 0.0001 0.0070 -0.0838 0.0026
C4 -2.019 2.840 -0.293 -1.876 2.782 -0.216 0.0517 0.0078 0.0883 0.0069
Cl5 -4.275 0.953 1.333 -4.299 0.958 1.276 -0.0038 -0.0004 -0.0024 0.0001
N6 1.446 -2.756 0.939 1.456 -2.753 0.994 -0.0072 -0.0138 0.0606 0.0016
O7 1.519 -5.229 -0.193 1.415 -5.171 -0.048 0.0068 0.0148 0.0773 0.0057
H8 2.303 2.928 -0.407 2.147 2.964 -0.365 -0.0228 -0.0008 0.0142 0.0021
H9 0.858 1.890 2.448 0.963 1.708 2.498 0.0075 -0.0018 0.0505 0.0018
H10 -2.187 2.588 -2.177 -2.202 2.672 -2.238 -0.0131 0.0007 -0.0598 0.0020
H11 -2.159 4.796 0.527 -2.099 4.712 0.435 -0.0034 -0.0196 -0.0200 0.0016
H12 0.533 -2.652 2.770 0.545 -2.712 2.668 0.0232 -0.0103 -0.0489 0.0029
H13 1.181 -4.787 -1.830 1.157 -4.789 -1.834 -0.0132 0.0137 -0.0645 0.0003

Sum of the work: 0.0334 hartree. Energy above the relaxed shape: 0.0338 hartree

**C[S@@](=O)/C=C\Br**

atom x y z x0 y0 z0 Fx Fy Fz work
C1 2.441 1.774 0.515 2.413 1.766 0.491 -0.0237 0.0057 -0.0226 0.0006
S2 1.242 -1.201 1.575 1.184 -1.204 1.605 -0.0154 0.0043 0.0336 0.0009
O3 0.883 -0.902 4.404 0.841 -0.959 4.368 0.0050 -0.0058 -0.0310 0.0006
C4 -1.896 -0.827 0.279 -1.888 -0.819 0.270 0.0128 -0.0007 0.0147 0.0000
C5 -2.646 -1.584 -1.945 -2.561 -1.510 -2.044 0.0131 -0.0058 -0.0399 0.0023
Br6 -0.274 -2.809 -4.480 -0.259 -2.802 -4.422 -0.0109 0.0041 0.0134 0.0003
H7 1.229 3.294 1.258 1.230 3.281 1.220 0.0058 -0.0069 -0.0026 0.0001
H8 2.451 1.771 -1.586 2.438 1.752 -1.567 0.0002 0.0009 0.0134 0.0001
H9 4.306 1.910 1.224 4.321 1.920 1.237 0.0189 0.0024 0.0077 0.0002
H10 -3.256 -0.086 1.584 -3.256 -0.079 1.603 -0.0028 0.0045 0.0088 0.0001
H11 -4.477 -1.313 -2.788 -4.463 -1.346 -2.759 -0.0032 -0.0026 0.0045 0.0001

Sum of the work: 0.0054 hartree. Energy above the relaxed shape: 0.0055 hartree